Reaction enthalpies from bond strengths, computed (gas phase, 298.15 K, bond dissociation enthalpies in kJ/mol, machine-learned potential, ±2 kJ/mol):

C#CCN(C)N=O + Cl -> C#CC(Cl)N(C)N=O + [H][H]
Broken: C-H in C#CCN(C)N=O 333, Cl-H in Cl 431
Formed: C-Cl in C#CC(Cl)N(C)N=O 258, H-H in [H][H] 435
ΔH = 764 - 693 = 71 kJ/mol

CC(=O)CCN(C)N=O + BrBr -> CC(=O)CBr + CN(CBr)N=O
Broken: C-C in CC(=O)CCN(C)N=O 314, Br-Br in BrBr 192
Formed: C-Br in CC(=O)CBr 262, C-Br in CN(CBr)N=O 249
ΔH = 506 - 511 = -5 kJ/mol